Computed isomers (gas phase, 298.15 K, from a machine-learned potential, ±0.2 kcal/mol)

C11H11BrO2:

isomer	ΔH relative to the lowest isomer listed (kcal/mol)
O=C(/C=C(/O)Br)CCc1ccccc1	11.9
O=C(/C=C(\O)Br)CCc1ccccc1	0.0

C10H10BrNO2:

isomer	ΔH relative to the lowest isomer listed (kcal/mol)
COc1ccc([C@@H]2C(=O)N[C@@H]2Br)cc1	0.7
COc1ccc([C@@H]2C(=O)N[C@H]2Br)cc1	0.0

C14H21N:

isomer	ΔH relative to the lowest isomer listed (kcal/mol)
CC(C)(C)C/C=N\CCc1ccccc1	3.0
CC(C)(C)C/C=N/CCc1ccccc1	0.0